Tautomers, calculated (isolated molecules, 298.15 K, machine-learned potential, ±1.5 kJ/mol):

| tautomer A | tautomer B | ΔH (A to B) (kJ/mol) | ΔG (A to B) (kJ/mol) | B at equilibrium (%) |
| --- | --- | --- | --- | --- |
| OC=C1N=CC(F)=N1 | O=Cc1ncc(F)[nH]1 | -35 | -37 | >99 |
| O=Cc1nc(F)c[nH]1 | O=Cc1ncc(F)[nH]1 | 17 | 17 | <1 |
| O=CC1N=CC(F)=N1 | O=Cc1ncc(F)[nH]1 | -67 | -65 | >99 |
| O=Cn1cn[nH]c1=O | O=Cn1cnnc1O | 65 | 65 | <1 |